# Calculated bonds broken and formed (isolated molecules, 298.15 K, bond dissociation enthalpies in kJ/mol, ±2 kJ/mol)

ON1CCNCC1 + hydrogen chloride, Cl -> ON1CCNC(Cl)C1 + hydrogen, [H][H]
Broken: C-H in ON1CCNCC1 388, Cl-H in hydrogen chloride, Cl 431
Formed: C-Cl in ON1CCNC(Cl)C1 343, H-H in hydrogen, [H][H] 435
ΔH = 819 - 778 = 41 kJ/mol

CC(C#N)c1ccc(C(F)(F)F)cc1 + hydrogen bromide, Br -> N#CC(CBr)c1ccc(C(F)(F)F)cc1 + hydrogen, [H][H]
Broken: C-H in CC(C#N)c1ccc(C(F)(F)F)cc1 434, Br-H in hydrogen bromide, Br 365
Formed: C-Br in N#CC(CBr)c1ccc(C(F)(F)F)cc1 296, H-H in hydrogen, [H][H] 435
ΔH = 799 - 731 = 68 kJ/mol